**Conformers (calculated, gas phase, atoms numbered as in the SMILES, hydrogens last, from a machine-learned potential, ±0.004 eV)**

CC#C/C=C\N(C)CP(C)C:

conformer	shape	ΔE (eV)
1	C4-C5-N6-C7 171°; C5-N6-C8-P9 -116°; N6-C8-P9-C10 170°	0.000
2	C4-C5-N6-C7 163°; C5-N6-C8-P9 -104°; N6-C8-P9-C10 43°	0.012
3	C4-C5-N6-C7 -13°; C5-N6-C8-P9 -91°; N6-C8-P9-C10 53°	0.047
4	C4-C5-N6-C7 13°; C5-N6-C8-P9 99°; N6-C8-P9-C10 48°	0.054
5	C4-C5-N6-C7 -12°; C5-N6-C8-P9 -99°; N6-C8-P9-C10 54°	0.054

CC#C/C=C/N(C)C[SiH3]:

conformer	shape	ΔE (eV)
1	C4-C5-N6-C7 7°; C5-N6-C8-Si9 -79°	0.000
2	C4-C5-N6-C7 -154°; C5-N6-C8-Si9 87°	0.005

CC#C/C=C\N(C)Cc1ccc(C(F)(F)F)cc1:

conformer	shape	ΔE (eV)
1	C4-C5-N6-C7 -158°; C5-N6-C8-C9 -91°; N6-C8-C9-C10 -157°; C11-C12-C13-F14 -94°	0.000
2	C4-C5-N6-C7 -160°; C5-N6-C8-C9 -95°; N6-C8-C9-C10 42°; C11-C12-C13-F14 164°	0.003
3	C4-C5-N6-C7 -162°; C5-N6-C8-C9 -94°; N6-C8-C9-C10 52°; C11-C12-C13-F14 163°	0.005
4	C4-C5-N6-C7 166°; C5-N6-C8-C9 91°; N6-C8-C9-C10 -72°; C11-C12-C13-F14 -151°	0.011
5	C4-C5-N6-C7 167°; C5-N6-C8-C9 89°; N6-C8-C9-C10 103°; C11-C12-C13-F14 -86°	0.013

CC#CCN(C)/C=C\C(C)(C)C:

conformer	shape	ΔE (eV)
1	C3-C4-N5-C6 65°; C4-N5-C7-C8 114°; C7-C8-C9-C10 -178°	0.000
2	C3-C4-N5-C6 -61°; C4-N5-C7-C8 84°; C7-C8-C9-C10 -105°	0.017
3	C3-C4-N5-C6 62°; C4-N5-C7-C8 -149°; C7-C8-C9-C10 -105°	0.018
4	C3-C4-N5-C6 62°; C4-N5-C7-C8 -150°; C7-C8-C9-C10 18°	0.018
5	C3-C4-N5-C6 -68°; C4-N5-C7-C8 -79°; C7-C8-C9-C10 -138°	0.033

CC#CCN(C)/C=C/CN:

conformer	shape	ΔE (eV)
1	C3-C4-N5-C6 -64°; C4-N5-C7-C8 -146°; C7-C8-C9-N10 -123°; C8-C9-N10-H23 -179°	0.000
2	C3-C4-N5-C6 -64°; C4-N5-C7-C8 -146°; C7-C8-C9-N10 -122°; C8-C9-N10-H23 63°	0.000
3	C3-C4-N5-C6 -65°; C4-N5-C7-C8 -146°; C7-C8-C9-N10 -116°; C8-C9-N10-H23 51°	0.004
4	C3-C4-N5-C6 65°; C4-N5-C7-C8 146°; C7-C8-C9-N10 -117°; C8-C9-N10-H23 -180°	0.007
5	C3-C4-N5-C6 -65°; C4-N5-C7-C8 -146°; C7-C8-C9-N10 111°; C8-C9-N10-H23 63°	0.008

CC#CCN(C)/C=C\CN:

conformer	shape	ΔE (eV)
1	C3-C4-N5-C6 -72°; C4-N5-C7-C8 10°; C7-C8-C9-N10 -120°; C8-C9-N10-H23 -178°	0.000
2	C3-C4-N5-C6 -71°; C4-N5-C7-C8 43°; C7-C8-C9-N10 -94°; C8-C9-N10-H23 46°	0.009
3	C3-C4-N5-C6 -66°; C4-N5-C7-C8 -154°; C7-C8-C9-N10 -89°; C8-C9-N10-H23 52°	0.010
4	C3-C4-N5-C6 -80°; C4-N5-C7-C8 -45°; C7-C8-C9-N10 95°; C8-C9-N10-H23 52°	0.013
5	C3-C4-N5-C6 -67°; C4-N5-C7-C8 -145°; C7-C8-C9-N10 109°; C8-C9-N10-H23 61°	0.020